Conformers (calculated, isolated molecules, atoms numbered as in the SMILES, hydrogens last, ±0.004 eV)

CC(=O)N[C@@H]1CCSC[C@H]2CCSC[C@H]21:

{"conformer": "1", "shape": "C1-C2-N4-C5 177°; C2-N4-C5-C6 -76°; C9 on C10 axial; C5 on C15 equatorial", "energy_above_the_lowest_ev": 0.000}
{"conformer": "2", "shape": "C1-C2-N4-C5 178°; C2-N4-C5-C6 60°; C9 on C10 axial; C5 on C15 equatorial", "energy_above_the_lowest_ev": 0.087}
{"conformer": "3", "shape": "C1-C2-N4-C5 178°; C2-N4-C5-C6 -151°; C9 on C10 axial; C5 on C15 equatorial", "energy_above_the_lowest_ev": 0.146}
{"conformer": "4", "shape": "C1-C2-N4-C5 -16°; C2-N4-C5-C6 -81°; C9 on C10 axial; C5 on C15 equatorial", "energy_above_the_lowest_ev": 0.147}
{"conformer": "5", "shape": "C1-C2-N4-C5 178°; C2-N4-C5-C6 -78°; C9 on C10 axial; C5 on C15 equatorial", "energy_above_the_lowest_ev": 0.149}

C=C(CO/C=C/COC)S(C)(=O)=O:

{"conformer": "1", "shape": "C1-C2-C3-O4 -116°; C2-C3-O4-C5 -179°; C3-O4-C5-C6 0°; C5-C6-C7-O8 -117°; C6-C7-O8-C9 70°", "energy_above_the_lowest_ev": 0.000}
{"conformer": "2", "shape": "C1-C2-C3-O4 -115°; C2-C3-O4-C5 -178°; C3-O4-C5-C6 1°; C5-C6-C7-O8 118°; C6-C7-O8-C9 -71°", "energy_above_the_lowest_ev": 0.003}
{"conformer": "3", "shape": "C1-C2-C3-O4 -114°; C2-C3-O4-C5 -178°; C3-O4-C5-C6 1°; C5-C6-C7-O8 117°; C6-C7-O8-C9 177°", "energy_above_the_lowest_ev": 0.007}
{"conformer": "4", "shape": "C1-C2-C3-O4 -113°; C2-C3-O4-C5 -179°; C3-O4-C5-C6 2°; C5-C6-C7-O8 3°; C6-C7-O8-C9 -179°", "energy_above_the_lowest_ev": 0.030}
{"conformer": "5", "shape": "C1-C2-C3-O4 12°; C2-C3-O4-C5 78°; C3-O4-C5-C6 -1°; C5-C6-C7-O8 120°; C6-C7-O8-C9 -69°", "energy_above_the_lowest_ev": 0.036}

C=C(CO/C=C\COC)S(C)(=O)=O:

{"conformer": "1", "shape": "C1-C2-C3-O4 -115°; C2-C3-O4-C5 68°; C3-O4-C5-C6 -160°; C5-C6-C7-O8 112°; C6-C7-O8-C9 178°", "energy_above_the_lowest_ev": 0.000}
{"conformer": "2", "shape": "C1-C2-C3-O4 -115°; C2-C3-O4-C5 70°; C3-O4-C5-C6 -165°; C5-C6-C7-O8 100°; C6-C7-O8-C9 68°", "energy_above_the_lowest_ev": 0.041}
{"conformer": "3", "shape": "C1-C2-C3-O4 122°; C2-C3-O4-C5 180°; C3-O4-C5-C6 -152°; C5-C6-C7-O8 108°; C6-C7-O8-C9 -72°", "energy_above_the_lowest_ev": 0.055}
{"conformer": "4", "shape": "C1-C2-C3-O4 117°; C2-C3-O4-C5 170°; C3-O4-C5-C6 168°; C5-C6-C7-O8 -111°; C6-C7-O8-C9 71°", "energy_above_the_lowest_ev": 0.058}
{"conformer": "5", "shape": "C1-C2-C3-O4 119°; C2-C3-O4-C5 162°; C3-O4-C5-C6 157°; C5-C6-C7-O8 -132°; C6-C7-O8-C9 -177°", "energy_above_the_lowest_ev": 0.064}

CN(C)[C@@]12ONC[C@@H]1CC[C@H]2Cc1cnnc2ccccc12:

{"conformer": "1", "shape": "C1-N2-C4-O5 -68°; C10-C11-C12-C13 -60°; C11-C12-C13-C14 104°", "energy_above_the_lowest_ev": 0.000}
{"conformer": "2", "shape": "C1-N2-C4-O5 -71°; C10-C11-C12-C13 -160°; C11-C12-C13-C14 -111°", "energy_above_the_lowest_ev": 0.035}
{"conformer": "3", "shape": "C1-N2-C4-O5 53°; C10-C11-C12-C13 -160°; C11-C12-C13-C14 69°", "energy_above_the_lowest_ev": 0.070}

CN(C)[C@@]12ONC[C@H]1CC[C@@H]2Cc1cnnc2ccccc12:

{"conformer": "1", "shape": "C1-N2-C4-O5 -167°; C10-C11-C12-C13 165°; C11-C12-C13-C14 105°", "energy_above_the_lowest_ev": 0.000}
{"conformer": "2", "shape": "C1-N2-C4-O5 51°; C10-C11-C12-C13 163°; C11-C12-C13-C14 106°", "energy_above_the_lowest_ev": 0.017}
{"conformer": "3", "shape": "C1-N2-C4-O5 -73°; C10-C11-C12-C13 161°; C11-C12-C13-C14 106°", "energy_above_the_lowest_ev": 0.017}
{"conformer": "4", "shape": "C1-N2-C4-O5 52°; C10-C11-C12-C13 68°; C11-C12-C13-C14 3°", "energy_above_the_lowest_ev": 0.055}
{"conformer": "5", "shape": "C1-N2-C4-O5 65°; C10-C11-C12-C13 66°; C11-C12-C13-C14 7°", "energy_above_the_lowest_ev": 0.063}

CCC(=N)OC[Si](C)(C)C:

{"conformer": "1", "shape": "C1-C2-C3-N4 -2°; C2-C3-O5-C6 -180°; C3-O5-C6-Si7 177°; O5-C6-Si7-C8 -61°", "energy_above_the_lowest_ev": 0.000}
{"conformer": "2", "shape": "C1-C2-C3-N4 113°; C2-C3-O5-C6 178°; C3-O5-C6-Si7 -180°; O5-C6-Si7-C8 58°", "energy_above_the_lowest_ev": 0.023}
{"conformer": "3", "shape": "C1-C2-C3-N4 108°; C2-C3-O5-C6 176°; C3-O5-C6-Si7 -96°; O5-C6-Si7-C8 177°", "energy_above_the_lowest_ev": 0.036}
{"conformer": "4", "shape": "C1-C2-C3-N4 117°; C2-C3-O5-C6 179°; C3-O5-C6-Si7 96°; O5-C6-Si7-C8 -58°", "energy_above_the_lowest_ev": 0.047}